Vibrations (computed, gas phase, harmonic)

COCC[C@H](Cl)C1CC1, C7H13ClO

Frequencies (harmonic, cm-1): 43, 72, 86, 110, 164, 204, 242, 270, 311, 344, 397, 455, 553, 675, 783, 829, 852, 878, 916, 951, 984, 1041, 1053, 1078, 1092, 1121, 1135, 1172, 1180, 1188, 1201, 1214, 1224, 1254, 1275, 1287, 1331, 1393, 1424, 1440, 1468, 1476, 1482, 1500, 1512, 1519, 1529, 2989, 2997, 3030, 3046, 3053, 3091, 3106, 3140, 3144, 3150, 3165, 3232, 3245
Zero-point energy: 503.0 kJ/mol
Entropy at 298.15 K (vibrations below 60 cm^-1 counted as 60): 425.9 J/(mol K)
Rotational constants (GHz): 1.987, 0.769, 0.642

C[Si](C)(C)[C@H]1CC[C@H](O)c2ccc([C@H](O)c3ncccn3)cc21, C18H24N2O2Si

Frequencies (harmonic, cm-1): 8, 22, 28, 41, 58, 65, 94, 127, 144, 150, 166, 170, 180, 186, 199, 214, 218, 233, 234, 248, 267, 276, 290, 333, 383, 396, 398, 411, 435, 463, 478, 522, 535, 558, 582, 618, 641, 645, 665, 674, 679, 695, 699, 703, 748, 751, 770, 785, 805, 818, 828, 839, 857, 862, 873, 881, 892, 922, 931, 948, 970, 991, 1005, 1010, 1013, 1025, 1062, 1090, 1096, 1112, 1122, 1139, 1159, 1168, 1194, 1208, 1218, 1226, 1246, 1248, 1262, 1285, 1286, 1294, 1295, 1303, 1310, 1323, 1340, 1352, 1358, 1376, 1394, 1421, 1430, 1457, 1459, 1462, 1463, 1468, 1470, 1472, 1478, 1480, 1486, 1504, 1533, 1614, 1620, 1627, 1656, 3004, 3012, 3021, 3023, 3024, 3042, 3049, 3068, 3085, 3098, 3101, 3102, 3106, 3109, 3110, 3116, 3154, 3180, 3182, 3184, 3189, 3224, 3718, 3831
Zero-point energy: 1022.5 kJ/mol
Entropy at 298.15 K (vibrations below 60 cm^-1 counted as 60): 668.7 J/(mol K)
Rotational constants (GHz): 0.367, 0.176, 0.144

C[Si](C)(C)[C@H]1CC[C@H](O)c2ccc([C@@H](O)c3ncccn3)cc21, C18H24N2O2Si

Frequencies (harmonic, cm-1): 19, 24, 37, 50, 59, 73, 88, 132, 142, 152, 158, 170, 175, 182, 193, 200, 218, 224, 231, 242, 262, 272, 308, 320, 357, 396, 405, 417, 436, 462, 477, 516, 541, 570, 583, 620, 632, 643, 673, 678, 682, 693, 699, 704, 742, 758, 769, 780, 797, 818, 829, 842, 858, 866, 873, 884, 890, 916, 922, 928, 981, 994, 1005, 1010, 1014, 1033, 1056, 1090, 1102, 1116, 1122, 1140, 1157, 1173, 1189, 1209, 1214, 1242, 1250, 1253, 1258, 1283, 1286, 1287, 1294, 1303, 1306, 1323, 1338, 1354, 1366, 1375, 1400, 1415, 1429, 1452, 1457, 1459, 1464, 1467, 1470, 1473, 1477, 1485, 1486, 1507, 1535, 1614, 1619, 1626, 1656, 3008, 3017, 3020, 3022, 3023, 3038, 3041, 3059, 3079, 3097, 3098, 3101, 3105, 3108, 3109, 3114, 3169, 3172, 3173, 3185, 3207, 3224, 3707, 3832
Zero-point energy: 1022.3 kJ/mol
Entropy at 298.15 K (vibrations below 60 cm^-1 counted as 60): 670.5 J/(mol K)
Rotational constants (GHz): 0.367, 0.180, 0.137

C[Si](C)(C)[C@H]1CC[C@@H](O)c2ccc([C@H](O)c3ncccn3)cc21, C18H24N2O2Si

Frequencies (harmonic, cm-1): 10, 22, 38, 45, 54, 70, 95, 124, 142, 152, 160, 170, 185, 189, 200, 213, 216, 238, 250, 252, 267, 276, 301, 322, 376, 396, 401, 408, 434, 457, 474, 492, 531, 557, 578, 626, 629, 642, 660, 683, 692, 697, 699, 710, 752, 758, 776, 785, 800, 817, 832, 838, 860, 863, 877, 882, 897, 932, 934, 944, 969, 972, 1004, 1010, 1013, 1033, 1052, 1090, 1099, 1112, 1122, 1143, 1148, 1174, 1188, 1207, 1214, 1235, 1240, 1247, 1264, 1286, 1287, 1294, 1296, 1305, 1319, 1323, 1336, 1354, 1366, 1382, 1401, 1415, 1429, 1456, 1461, 1462, 1464, 1468, 1469, 1473, 1479, 1481, 1482, 1498, 1534, 1614, 1620, 1627, 1656, 3006, 3011, 3021, 3022, 3026, 3042, 3044, 3069, 3088, 3096, 3097, 3103, 3104, 3112, 3115, 3117, 3157, 3179, 3184, 3189, 3195, 3224, 3717, 3834
Zero-point energy: 1022.8 kJ/mol
Entropy at 298.15 K (vibrations below 60 cm^-1 counted as 60): 667.9 J/(mol K)
Rotational constants (GHz): 0.364, 0.176, 0.148

C=C(/C=C/Br)N(C)C, C6H10BrN

Frequencies (harmonic, cm-1): 85, 102, 146, 169, 225, 231, 288, 312, 346, 406, 460, 561, 626, 733, 768, 787, 824, 855, 958, 972, 1027, 1079, 1126, 1182, 1204, 1239, 1269, 1305, 1390, 1435, 1446, 1479, 1493, 1508, 1511, 1532, 1622, 1671, 2968, 2980, 3086, 3090, 3136, 3156, 3174, 3188, 3230, 3267
Zero-point energy: 392.6 kJ/mol
Entropy at 298.15 K (vibrations below 60 cm^-1 counted as 60): 402.9 J/(mol K)
Rotational constants (GHz): 3.483, 0.524, 0.477